Computed bond strengths of Nc1cccnc1C1CC1 (isolated molecules, 298.15 K, machine-learned potential, ±0.02 eV)

bond  radicals formed          bond dissociation enthalpy (eV)
C-N   [NH2] + [c]1cccnc1C1CC1  4.456
C-C   Nc1[c]nccc1 + [CH]1CC1   4.710
N-H   [NH]c1cccnc1C1CC1 + [H]  3.865
C-H   Nc1[c]ccnc1C1CC1 + [H]   4.871
C-H   Nc1c[c]cnc1C1CC1 + [H]   4.907
C-H   Nc1cc[c]nc1C1CC1 + [H]   4.682
C-H   Nc1cccnc1[C]1CC1 + [H]   4.262
C-H   Nc1cccnc1C1[CH]C1 + [H]  4.700